Tautomers (calculated, isolated molecules, 298.15 K, machine-learned potential, ±0.02 eV)

| tautomer A | tautomer B | ΔH (A to B) (eV) | ΔG (A to B) (eV) | B at equilibrium (%) |
| --- | --- | --- | --- | --- |
| CC(=O)CCC(C)C(C)(C)C | C=C(O)CCC(C)C(C)(C)C | 0.521 | 0.542 | <1 |
| CC(=O)CCC(C)C(C)(C)C | CC(O)=CCC(C)C(C)(C)C | 0.425 | 0.440 | <1 |
| CSCC(=O)C(=O)CN | CSC=C(O)C(O)=CN | 0.371 | 0.401 | <1 |
| CSCC(=O)C(=O)CN | CSCC(O)=C(O)C=N | 0.175 | 0.254 | <1 |
| CSCC(=O)C(=O)CN | CSC=C(O)C(=O)CN | 0.080 | 0.108 | 1 |
| CSCC(=O)C(=O)CN | CSCC(=O)C(O)C=N | 0.182 | 0.230 | <1 |
| CCNC(=O)C(N)Cc1ccccc1 | CCNC(O)=C(N)Cc1ccccc1 | 1.171 | 1.136 | <1 |
| CCNC(=O)C(N)Cc1ccccc1 | CCN=C(O)C(N)Cc1ccccc1 | 0.610 | 0.611 | <1 |
| CCNC(=O)C(N)Cc1ccccc1 | CCNC(O)C(N)=Cc1ccccc1 | 1.070 | 1.060 | <1 |
| CCNC(=O)C(N)Cc1ccccc1 | CCNC(O)C(=N)Cc1ccccc1 | 0.941 | 0.920 | <1 |